Calculated positions (Å), relaxed molecules. Atoms in the order of the SMILES, hydrogens last

| atom | x (Å) | y (Å) | z (Å) |
| --- | --- | --- | --- |
| N1 | -1.000 | 0.990 | 0.597 |
| N2 | -1.211 | -0.153 | -0.011 |
| C3 | -0.191 | -0.842 | -0.445 |
| C4 | 1.197 | -0.455 | -0.317 |
| O5 | 1.584 | 0.579 | 0.219 |
| H6 | -0.058 | 1.339 | 0.725 |
| H7 | -1.821 | 1.473 | 0.905 |
| H8 | -0.430 | -1.772 | -0.936 |
| H9 | 1.930 | -1.159 | -0.739 |

SMILES: N/N=C\C=O

| atom | x (Å) | y (Å) | z (Å) |
| --- | --- | --- | --- |
| C1 | -0.682 | 0.244 | 3.385 |
| C2 | -0.500 | -0.376 | 2.208 |
| C3 | 0.244 | 0.281 | 1.141 |
| C4 | 0.489 | -0.260 | -0.066 |
| C5 | 1.221 | 0.384 | -1.159 |
| C6 | 1.166 | -0.191 | -2.432 |
| C7 | 1.819 | 0.384 | -3.514 |
| C8 | 2.547 | 1.549 | -3.320 |
| Cl9 | 3.370 | 2.277 | -4.656 |
| C10 | 2.631 | 2.137 | -2.062 |
| C11 | 1.972 | 1.552 | -0.993 |
| C12 | -1.072 | -1.744 | 1.951 |
| C13 | -2.166 | -1.758 | 0.892 |
| C14 | -3.284 | -0.764 | 1.054 |
| O15 | -2.132 | -2.542 | -0.030 |
| H16 | -0.278 | 1.232 | 3.562 |
| H17 | -1.230 | -0.225 | 4.190 |
| H18 | 0.602 | 1.279 | 1.367 |
| H19 | 0.107 | -1.249 | -0.293 |
| H20 | 0.595 | -1.098 | -2.578 |
| H21 | 1.767 | -0.061 | -4.497 |
| H22 | 3.214 | 3.037 | -1.930 |
| H23 | 2.058 | 2.009 | -0.017 |
| H24 | -1.514 | -2.121 | 2.876 |
| H25 | -0.302 | -2.445 | 1.633 |
| H26 | -4.063 | -0.970 | 0.327 |
| H27 | -3.686 | -0.801 | 2.066 |
| H28 | -2.894 | 0.242 | 0.903 |

SMILES: C=C(/C=C/c1ccc(Cl)cc1)CC(C)=O

| atom | x (Å) | y (Å) | z (Å) |
| --- | --- | --- | --- |
| C1 | -1.114 | -0.321 | -2.125 |
| C2 | -2.016 | 0.162 | -1.036 |
| O3 | -2.528 | 1.248 | -0.977 |
| O4 | -2.180 | -0.801 | -0.087 |
| C5 | -2.830 | -0.402 | 1.112 |
| O6 | -1.915 | -0.122 | 2.124 |
| C7 | -1.209 | 1.086 | 1.964 |
| O8 | -0.189 | 0.994 | 1.016 |
| C9 | 0.843 | 0.097 | 1.404 |
| C10 | 1.841 | 0.021 | 0.302 |
| C11 | 2.377 | -1.105 | -0.258 |
| C12 | 3.327 | -0.817 | -1.277 |
| C13 | 3.482 | 0.526 | -1.471 |
| S14 | 2.484 | 1.440 | -0.422 |
| H15 | -0.090 | -0.282 | -1.751 |
| H16 | -1.208 | 0.326 | -2.989 |
| H17 | -1.341 | -1.352 | -2.381 |
| H18 | -3.402 | -1.261 | 1.445 |
| H19 | -3.466 | 0.457 | 0.903 |
| H20 | -0.802 | 1.313 | 2.952 |
| H21 | -1.869 | 1.877 | 1.612 |
| H22 | 1.299 | 0.460 | 2.333 |
| H23 | 0.437 | -0.900 | 1.587 |
| H24 | 2.096 | -2.102 | 0.049 |
| H25 | 3.857 | -1.566 | -1.843 |
| H26 | 4.116 | 1.024 | -2.183 |

SMILES: CC(=O)OCOCOCc1cccs1

| atom | x (Å) | y (Å) | z (Å) |
| --- | --- | --- | --- |
| O1 | 0.454 | 1.280 | 1.718 |
| C2 | -0.631 | 0.941 | 1.297 |
| O3 | -1.519 | 0.307 | 2.066 |
| C4 | -1.153 | 1.197 | -0.089 |
| C5 | -1.408 | -0.079 | -0.896 |
| C6 | -0.131 | -0.790 | -1.282 |
| O7 | 0.510 | -1.210 | -0.055 |
| S8 | 2.084 | -1.102 | 0.012 |
| O9 | 2.417 | -1.595 | 1.292 |
| O10 | 2.648 | -1.622 | -1.175 |
| O11 | 2.299 | 0.444 | -0.059 |
| H12 | -1.090 | 0.147 | 2.917 |
| H13 | -0.440 | 1.841 | -0.598 |
| H14 | -2.092 | 1.740 | 0.022 |
| H15 | -2.051 | -0.755 | -0.334 |
| H16 | -1.933 | 0.187 | -1.813 |
| H17 | -0.321 | -1.678 | -1.878 |
| H18 | 0.539 | -0.129 | -1.831 |
| H19 | 1.815 | 0.873 | 0.683 |

SMILES: O=C(O)CCCOS(=O)(=O)O

| atom | x (Å) | y (Å) | z (Å) |
| --- | --- | --- | --- |
| C1 | -2.750 | -2.212 | -3.309 |
| O2 | -2.618 | -0.829 | -2.964 |
| C3 | -1.752 | -0.589 | -1.965 |
| O4 | -1.139 | -1.464 | -1.399 |
| C5 | -1.683 | 0.861 | -1.695 |
| C6 | -0.894 | 1.438 | -0.770 |
| C7 | 0.026 | 0.770 | 0.131 |
| N8 | 0.699 | 1.500 | 0.950 |
| C9 | 1.587 | 0.913 | 1.829 |
| C10 | 2.319 | 1.618 | 2.750 |
| C11 | 3.151 | 0.793 | 3.547 |
| C12 | 3.040 | -0.528 | 3.218 |
| S13 | 1.931 | -0.794 | 1.940 |
| H14 | -3.475 | -2.243 | -4.114 |
| H15 | -3.102 | -2.782 | -2.452 |
| H16 | -1.795 | -2.613 | -3.633 |
| H17 | -2.324 | 1.478 | -2.307 |
| H18 | -0.923 | 2.514 | -0.661 |
| H19 | 0.110 | -0.314 | 0.082 |
| H20 | 2.237 | 2.690 | 2.833 |
| H21 | 3.799 | 1.157 | 4.327 |
| H22 | 3.555 | -1.365 | 3.660 |

SMILES: COC(=O)/C=C\C=N\c1cccs1

| atom | x (Å) | y (Å) | z (Å) |
| --- | --- | --- | --- |
| C1 | 0.148 | -1.456 | -1.913 |
| S2 | 0.390 | -2.271 | -0.321 |
| C3 | 1.082 | -0.948 | 0.661 |
| O4 | 0.111 | -0.062 | 1.237 |
| C5 | -0.161 | 1.059 | 0.539 |
| C6 | -1.202 | 1.880 | 1.237 |
| O7 | 0.362 | 1.341 | -0.509 |
| H8 | -0.662 | -0.735 | -1.876 |
| H9 | 1.063 | -0.964 | -2.231 |
| H10 | -0.101 | -2.247 | -2.618 |
| H11 | 1.793 | -0.373 | 0.074 |
| H12 | 1.572 | -1.421 | 1.507 |
| H13 | -2.169 | 1.395 | 1.113 |
| H14 | -1.235 | 2.870 | 0.799 |
| H15 | -0.992 | 1.932 | 2.302 |

SMILES: CSCOC(C)=O